## Bond lengths and angles (computed, isolated molecules, atoms numbered as in the SMILES, hydrogens last)

### N#Cc1cc(Br)on1

bond: length (Å)
N1#C2: 1.156
C2-C3: 1.429
C3:C4: 1.419
C4:C5: 1.354
C5-Br6: 1.843
C5:O7: 1.341
O7:N8: 1.384
N8:C3: 1.316

angle: value (degrees)
N1-C2-C3: 177.4
C2-C3-C4: 127.4
C2-C3-N8: 119.8
C4-C3-N8: 112.8
C3-C4-C5: 102.1
C4-C5-Br6: 131.9
C4-C5-O7: 111.2
Br6-C5-O7: 116.8
C5-O7-N8: 108.8
O7-N8-C3: 105.0

### CCOc1cc(N)cc(C(C)(C)C)n1

bond: length (Å)
C1-C2: 1.508
C2-O3: 1.430
O3-C4: 1.349
C4:C5: 1.397
C5:C6: 1.382
C6-N7: 1.384
C6:C8: 1.407
C8:C9: 1.380
C9-C10: 1.521
C10-C11: 1.525
C10-C12: 1.531
C10-C13: 1.531
C9:N14: 1.351
N14:C4: 1.317

angle: value (degrees)
C1-C2-O3: 106.8
C2-O3-C4: 116.6
O3-C4-C5: 115.9
O3-C4-N14: 119.2
C5-C4-N14: 124.9
C4-C5-C6: 117.5
C5-C6-N7: 121.4
C5-C6-C8: 118.5
N7-C6-C8: 120.0
C6-C8-C9: 119.3
C8-C9-C10: 123.1
C8-C9-N14: 122.3
C10-C9-N14: 114.6
C9-C10-C11: 112.5

### N#CN1CSCC[C@@H]1/C=N\c1cc[nH]c1

bond: length (Å)
N1#C2: 1.162
C2-N3: 1.346
N3-C4: 1.458
C4-S5: 1.809
S5-C6: 1.810
C6-C7: 1.523
C7-C8: 1.527
C8-C9: 1.510
C9=N10: 1.274
N10-C11: 1.399
C11:C12: 1.431
C12:C13: 1.372
C13:N14: 1.369
N14:C15: 1.364
C8-N3: 1.480
C15:C11: 1.379

angle: value (degrees)
N1-C2-N3: 177.6
C2-N3-C4: 115.3
C2-N3-C8: 115.4
C4-N3-C8: 113.7
N3-C4-S5: 113.9
C4-S5-C6: 95.9
S5-C6-C7: 112.2
C6-C7-C8: 112.3
C7-C8-C9: 110.1
C7-C8-N3: 112.0
C9-C8-N3: 111.1
C8-C9-N10: 127.9
C9-N10-C11: 122.3
N10-C11-C12: 131.1